# Bonds broken and formed (calculated, gas phase, 298.15 K, bond dissociation enthalpies in kJ/mol, ±2 kJ/mol)

CC(=O)OCC=CCCl + ammonia, N -> acetamide, CC(N)=O + OCC=CCCl
Broken: C-O in CC(=O)OCC=CCCl 419, N-H in ammonia, N 449
Formed: C-N in acetamide, CC(N)=O 410, O-H in OCC=CCCl 443
ΔH = 868 - 853 = 15 kJ/mol